Conformers (computed, gas phase, atoms numbered as in the SMILES, hydrogens last, machine-learned potential, ±0.004 eV):

C[C@@H](O[C@H]1CCCCO1)C(C)(C)C

conformer  shape                                                                        ΔE (eV)
1          C1-C2-O3-C4 -68°; C2-O3-C4-C5 177°; C1-C2-C10-C11 61°; O3 on C4 axial        0.000
2          C1-C2-O3-C4 -75°; C2-O3-C4-C5 171°; C1-C2-C10-C11 61°; O3 on C4 axial        0.004
3          C1-C2-O3-C4 -91°; C2-O3-C4-C5 167°; C1-C2-C10-C11 174°; O3 on C4 equatorial  0.041
4          C1-C2-O3-C4 -119°; C2-O3-C4-C5 80°; C1-C2-C10-C11 -62°; O3 on C4 axial       0.138
5          C1-C2-O3-C4 -89°; C2-O3-C4-C5 167°; C1-C2-C10-C11 -63°                       0.147

FCc1nccc(Oc2ccccc2)n1

conformer  shape                                                    ΔE (eV)
1          F1-C2-C3-N4 104°; C6-C7-O8-C9 -180°; C7-O8-C9-C10 -112°  0.000
2          F1-C2-C3-N4 99°; C6-C7-O8-C9 -1°; C7-O8-C9-C10 -88°      0.068
3          F1-C2-C3-N4 -105°; C6-C7-O8-C9 7°; C7-O8-C9-C10 81°      0.069

C=CCCC(=O)/C=C(/O)OC(C)=O

conformer  shape                                                                                                                        ΔE (eV)
1          C1-C2-C3-C4 -119°; C2-C3-C4-C5 -69°; C3-C4-C5-O6 -12°; C4-C5-C7-C8 178°; C7-C8-O9-H22 -176°                                  0.000
2          C1-C2-C3-C4 -117°; C2-C3-C4-C5 -70°; C3-C4-C5-O6 -8°; C4-C5-C7-C8 174°; C7-C8-O9-H22 -169°; hydrogen bond O9-H···O13 1.71 Å  0.029
3          C1-C2-C3-C4 116°; C2-C3-C4-C5 178°; C3-C4-C5-O6 -3°; C4-C5-C7-C8 -179°; C7-C8-O9-H22 -180°; hydrogen bond O9-H···O13 1.70 Å  0.037
4          C1-C2-C3-C4 -1°; C2-C3-C4-C5 73°; C3-C4-C5-O6 27°; C4-C5-C7-C8 -178°; C7-C8-O9-H22 172°; hydrogen bond O9-H···O13 1.71 Å     0.062
5          C1-C2-C3-C4 115°; C2-C3-C4-C5 70°; C3-C4-C5-O6 6°; C4-C5-C7-C8 -4°; C7-C8-O9-H22 -179°; hydrogen bond O9-H···O13 1.71 Å      0.063

C=CCCC(=O)/C=C(\O)OC(C)=O

conformer  shape                                                                                                                     ΔE (eV)
1          C1-C2-C3-C4 117°; C2-C3-C4-C5 177°; C3-C4-C5-O6 -2°; C4-C5-C7-C8 180°; C7-C8-O9-H22 0°; hydrogen bond O9-H···O6 1.57 Å    0.000
2          C1-C2-C3-C4 112°; C2-C3-C4-C5 -68°; C3-C4-C5-O6 -47°; C4-C5-C7-C8 -180°; C7-C8-O9-H22 0°; hydrogen bond O9-H···O6 1.53 Å  0.000
3          C1-C2-C3-C4 0°; C2-C3-C4-C5 -179°; C3-C4-C5-O6 -3°; C4-C5-C7-C8 -180°; C7-C8-O9-H22 0°; hydrogen bond O9-H···O6 1.57 Å    0.006
4          C1-C2-C3-C4 119°; C2-C3-C4-C5 -59°; C3-C4-C5-O6 112°; C4-C5-C7-C8 177°; C7-C8-O9-H22 0°; hydrogen bond O9-H···O6 1.55 Å   0.012
5          C1-C2-C3-C4 113°; C2-C3-C4-C5 -57°; C3-C4-C5-O6 121°; C4-C5-C7-C8 175°; C7-C8-O9-H22 0°; hydrogen bond O9-H···O6 1.57 Å   0.013

Cl[C@@H]1CNC[C@@]2(/C=N/c3ccc4ccncc4c3)NCC[C@@H]12

conformer  shape                                                                                                                                           ΔE (eV)
1          C5-C6-C7-N8 139°; C7-N8-C9-C10 137°; Cl1 on C2 axial; C7 on C6 axial; N19 on C6 equatorial; C21 on C22 axial; hydrogen bond N19-H···N8 2.17 Å   0.000
2          C5-C6-C7-N8 141°; C7-N8-C9-C10 -132°; Cl1 on C2 axial; C7 on C6 axial; N19 on C6 equatorial; C21 on C22 axial; hydrogen bond N19-H···N8 2.17 Å  0.030
3          C5-C6-C7-N8 116°; C7-N8-C9-C10 88°; Cl1 on C2 equatorial; C7 on C6 equatorial; N19 on C6 axial; C21 on C22 equatorial                           0.119
4          C5-C6-C7-N8 120°; C7-N8-C9-C10 137°                                                                                                             0.151
5          C5-C6-C7-N8 -123°; C7-N8-C9-C10 -43°; Cl1 on C2 equatorial; C7 on C6 equatorial; N19 on C6 axial; C21 on C22 equatorial                         0.155

Cl[C@@H]1CNC[C@@]2(/C=N/c3ccc4ccncc4c3)NCC[C@H]12

conformer  shape                                                                                                               ΔE (eV)
1          C5-C6-C7-N8 136°; C7-N8-C9-C10 138°; Cl1 on C2 axial; C7 on C6 axial; N19 on C6 equatorial; C21 on C22 equatorial   0.000
2          C5-C6-C7-N8 135°; C7-N8-C9-C10 -40°; Cl1 on C2 axial; C7 on C6 axial; N19 on C6 equatorial; C21 on C22 equatorial   0.022
3          C5-C6-C7-N8 138°; C7-N8-C9-C10 -132°; Cl1 on C2 axial; C7 on C6 axial; N19 on C6 equatorial; C21 on C22 equatorial  0.029
4          C5-C6-C7-N8 3°; C7-N8-C9-C10 -138°; Cl1 on C2 axial; C7 on C6 axial; N19 on C6 equatorial; C21 on C22 equatorial    0.054
5          C5-C6-C7-N8 2°; C7-N8-C9-C10 -45°; Cl1 on C2 axial; C7 on C6 axial; N19 on C6 equatorial; C21 on C22 equatorial     0.096